# Calculated bonds broken and formed (isolated molecules, 298.15 K, bond dissociation enthalpies in kcal/mol, ±0.5 kcal/mol)

O=C1CC(S)CN1Cl + ClCl (chlorine) -> O=C1CC(S)C(Cl)N1Cl + Cl (hydrogen chloride); broken C-H in O=C1CC(S)CN1Cl 93.4, Cl-Cl in ClCl (chlorine) 57.8; formed C-Cl in O=C1CC(S)C(Cl)N1Cl 79.2, H-Cl in Cl (hydrogen chloride) 103.0; ΔH 151.2 - 182.2 = -31.0 kcal/mol